**Bond strengths of O=Cc1ccc(S)cc1, computed (isolated molecules, 298.15 K, ±2 kJ/mol)**

bond: radicals formed; bond dissociation enthalpy (kJ/mol)
C-H: O=Cc1[c]cc(S)cc1 + hydrogen atom ([H]); 474
C-H: O=Cc1c[c]c(S)cc1 + hydrogen atom ([H]); 472
C-C: formyl radical ([CH]=O) + Sc1cc[c]cc1; 419
C-H: O=[C]c1ccc(S)cc1 + hydrogen atom ([H]); 380
C-S: O=Cc1cc[c]cc1 + sulfanyl radical ([SH]); 369
S-H: O=Cc1ccc([S])cc1 + hydrogen atom ([H]); 342